Conformers, computed (gas phase, atoms numbered as in the SMILES, hydrogens last, ±0.004 eV):

C=CCOC/C=C/CC(C)=O

| conformer | shape | ΔE (eV) |
| --- | --- | --- |
| 1 | C1-C2-C3-O4 124°; C2-C3-O4-C5 -65°; C3-O4-C5-C6 -65°; O4-C5-C6-C7 116°; C6-C7-C8-C9 119° | 0.000 |
| 2 | C1-C2-C3-O4 2°; C2-C3-O4-C5 -175°; C3-O4-C5-C6 73°; O4-C5-C6-C7 -118°; C6-C7-C8-C9 -124° | 0.056 |
| 3 | C1-C2-C3-O4 -2°; C2-C3-O4-C5 172°; C3-O4-C5-C6 -79°; O4-C5-C6-C7 -7°; C6-C7-C8-C9 -117° | 0.073 |
| 4 | C1-C2-C3-O4 -124°; C2-C3-O4-C5 72°; C3-O4-C5-C6 -175°; O4-C5-C6-C7 -121°; C6-C7-C8-C9 -113° | 0.074 |
| 5 | C1-C2-C3-O4 125°; C2-C3-O4-C5 -70°; C3-O4-C5-C6 -179°; O4-C5-C6-C7 2°; C6-C7-C8-C9 116° | 0.077 |

C=CCOC/C=C\CC(C)=O

| conformer | shape | ΔE (eV) |
| --- | --- | --- |
| 1 | C1-C2-C3-O4 -130°; C2-C3-O4-C5 66°; C3-O4-C5-C6 65°; O4-C5-C6-C7 -124°; C6-C7-C8-C9 127° | 0.000 |
| 2 | C1-C2-C3-O4 -127°; C2-C3-O4-C5 66°; C3-O4-C5-C6 175°; O4-C5-C6-C7 94°; C6-C7-C8-C9 -64° | 0.047 |
| 3 | C1-C2-C3-O4 122°; C2-C3-O4-C5 173°; C3-O4-C5-C6 -169°; O4-C5-C6-C7 78°; C6-C7-C8-C9 -68° | 0.049 |
| 4 | C1-C2-C3-O4 -1°; C2-C3-O4-C5 177°; C3-O4-C5-C6 68°; O4-C5-C6-C7 69°; C6-C7-C8-C9 -119° | 0.059 |
| 5 | C1-C2-C3-O4 -124°; C2-C3-O4-C5 69°; C3-O4-C5-C6 -179°; O4-C5-C6-C7 -109°; C6-C7-C8-C9 102° | 0.061 |

O=C[C@H]1CCCN[C@H]2C[C@H](C(F)(F)F)[C@@H](CCO)C[C@@H]12

| conformer | shape | ΔE (eV) |
| --- | --- | --- |
| 1 | O1-C2-C3-C4 -131°; C9-C10-C11-F12 -72°; C10-C15-C16-C17 60°; C15-C16-C17-O18 -179°; C16-C17-O18-H39 61°; N7 on C8 axial; C11 on C10 equatorial; C16 on C15 equatorial; C3 on C20 equatorial | 0.000 |
| 2 | O1-C2-C3-C4 -132°; C9-C10-C11-F12 164°; C10-C15-C16-C17 175°; C15-C16-C17-O18 -84°; C16-C17-O18-H39 -178°; N7 on C8 axial; C11 on C10 equatorial; C16 on C15 equatorial; C3 on C20 equatorial | 0.021 |
| 3 | O1-C2-C3-C4 -7°; C9-C10-C11-F12 -74°; C10-C15-C16-C17 175°; C15-C16-C17-O18 59°; C16-C17-O18-H39 -78°; N7 on C8 axial; C11 on C10 equatorial; C16 on C15 equatorial; C3 on C20 equatorial | 0.043 |
| 4 | O1-C2-C3-C4 -2°; C9-C10-C11-F12 46°; C10-C15-C16-C17 173°; C15-C16-C17-O18 54°; C16-C17-O18-H39 176°; N7 on C8 axial; C11 on C10 equatorial; C16 on C15 equatorial; C3 on C20 equatorial | 0.045 |
| 5 | O1-C2-C3-C4 118°; C9-C10-C11-F12 44°; C10-C15-C16-C17 177°; C15-C16-C17-O18 -80°; C16-C17-O18-H39 -68°; N7 on C8 axial; C11 on C10 equatorial; C16 on C15 equatorial; C3 on C20 equatorial | 0.097 |

O=C[C@H]1CCCN[C@H]2C[C@@H](C(F)(F)F)[C@@H](CCO)C[C@H]12

| conformer | shape | ΔE (eV) |
| --- | --- | --- |
| 1 | O1-C2-C3-C4 -99°; C9-C10-C11-F12 52°; C10-C15-C16-C17 175°; C15-C16-C17-O18 171°; C16-C17-O18-H39 169°; N7 on C8 equatorial; C11 on C10 equatorial; C16 on C15 axial; C3 on C20 equatorial | 0.000 |
| 2 | O1-C2-C3-C4 104°; C9-C10-C11-F12 -63°; C10-C15-C16-C17 -103°; C15-C16-C17-O18 -179°; C16-C17-O18-H39 -71°; N7 on C8 equatorial; C11 on C10 equatorial; C16 on C15 axial; C3 on C20 equatorial | 0.021 |
| 3 | O1-C2-C3-C4 109°; C9-C10-C11-F12 -68°; C10-C15-C16-C17 177°; C15-C16-C17-O18 171°; C16-C17-O18-H39 179°; N7 on C8 equatorial; C11 on C10 equatorial; C16 on C15 axial; C3 on C20 equatorial | 0.049 |
| 4 | O1-C2-C3-C4 -100°; C9-C10-C11-F12 58°; C10-C15-C16-C17 -102°; C15-C16-C17-O18 -179°; C16-C17-O18-H39 -68°; N7 on C8 equatorial; C11 on C10 equatorial; C16 on C15 axial; C3 on C20 equatorial | 0.061 |
| 5 | O1-C2-C3-C4 123°; C9-C10-C11-F12 72°; C10-C15-C16-C17 -169°; C15-C16-C17-O18 54°; C16-C17-O18-H39 -113°; hydrogen bond O18-H···O1 2.00 Å | 0.063 |

CC(=O)N[C@@H]1CC[C@H](C(F)F)CC1

| conformer | shape | ΔE (eV) |
| --- | --- | --- |
| 1 | C1-C2-N4-C5 178°; C2-N4-C5-C6 -75°; C7-C8-C9-F10 177°; N4 on C5 axial; C9 on C8 equatorial | 0.000 |
| 2 | C1-C2-N4-C5 -11°; C2-N4-C5-C6 -85°; C7-C8-C9-F10 177°; N4 on C5 axial; C9 on C8 equatorial | 0.138 |
| 3 | C1-C2-N4-C5 3°; C2-N4-C5-C6 -164°; C7-C8-C9-F10 176°; N4 on C5 axial; C9 on C8 equatorial | 0.169 |
| 4 | C1-C2-N4-C5 -180°; C2-N4-C5-C6 -75°; C7-C8-C9-F10 173° | 0.208 |
| 5 | C1-C2-N4-C5 177°; C2-N4-C5-C6 -78°; C7-C8-C9-F10 174° | 0.222 |

CC(=O)N[C@@H]1CC[C@@H](C(F)F)CC1

| conformer | shape | ΔE (eV) |
| --- | --- | --- |
| 1 | C1-C2-N4-C5 -176°; C2-N4-C5-C6 -158°; C7-C8-C9-F10 -59°; N4 on C5 equatorial; C9 on C8 equatorial | 0.000 |
| 2 | C1-C2-N4-C5 -178°; C2-N4-C5-C6 62°; C7-C8-C9-F10 -60°; N4 on C5 equatorial; C9 on C8 equatorial | 0.072 |
| 3 | C1-C2-N4-C5 -13°; C2-N4-C5-C6 -84°; C7-C8-C9-F10 -59°; N4 on C5 equatorial; C9 on C8 equatorial | 0.130 |
| 4 | C1-C2-N4-C5 180°; C2-N4-C5-C6 -75°; C7-C8-C9-F10 -64° | 0.260 |
| 5 | C1-C2-N4-C5 -10°; C2-N4-C5-C6 61°; C7-C8-C9-F10 -178°; N4 on C5 equatorial; C9 on C8 equatorial | 0.283 |